Calculated geometry of CC(=O)/C(O)=C/C(=O)CC=O, C7H8O4 (isolated molecules, Å, at the energy minimum):

Rotational constants (GHz): 3.443, 0.453, 0.405

19
CC(=O)/C(O)=C/C(=O)CC=O
C -0.8317 3.5289 0.6019
C -0.0526 2.3064 0.9818
O 0.7070 2.2604 1.9227
C -0.2502 1.0790 0.1258
O -1.0845 1.2464 -0.8927
C 0.3855 -0.0850 0.4087
C 0.1721 -1.2492 -0.4241
O -0.5805 -1.2208 -1.4043
C 0.9065 -2.5208 -0.0758
C 0.4673 -3.6826 -0.9308
O 1.2408 -4.3942 -1.5207
H -0.5871 3.8233 -0.4178
H -0.5992 4.3283 1.2970
H -1.8982 3.3073 0.6155
H -1.1197 0.3754 -1.3603
H 1.0446 -0.1170 1.2613
H 1.9807 -2.3691 -0.1866
H 0.7171 -2.7566 0.9756
H -0.6180 -3.8601 -0.9772